**Bond dissociation enthalpy by substituent (calculated, gas phase, 298.15 K, machine-learned potential, ±0.5 kcal/mol)**

{"substituent": "isopropyl", "molecule": "Cc1ccc(C(N)(O)CC(C)C)cc1", "product": "Cc1ccc([C](O)CC(C)C)cc1 + [NH2]", "bond_dissociation_enthalpy_kcal_per_mol": 75.6}
{"substituent": "ethyl", "molecule": "CCCC(N)(O)c1ccc(C)cc1", "product": "CCC[C](O)c1ccc(C)cc1 + [NH2]", "bond_dissociation_enthalpy_kcal_per_mol": 77.5}
{"substituent": "H", "molecule": "Cc1ccc(C(C)(N)O)cc1", "product": "C[C](O)c1ccc(C)cc1 + [NH2]", "bond_dissociation_enthalpy_kcal_per_mol": 77.6}
{"substituent": "cyclobutyl", "molecule": "Cc1ccc(C(N)(O)CC2CCC2)cc1", "product": "Cc1ccc([C](O)CC2CCC2)cc1 + [NH2]", "bond_dissociation_enthalpy_kcal_per_mol": 77.6}
{"substituent": "carbamoyl", "molecule": "Cc1ccc(C(N)(O)CC(N)=O)cc1", "product": "Cc1ccc([C](O)CC(N)=O)cc1 + [NH2]", "bond_dissociation_enthalpy_kcal_per_mol": 77.7}
{"substituent": "4-aminophenyl", "molecule": "Cc1ccc(C(N)(O)Cc2ccc(N)cc2)cc1", "product": "Cc1ccc([C](O)Cc2ccc(N)cc2)cc1 + [NH2]", "bond_dissociation_enthalpy_kcal_per_mol": 78.2}

{"substituent": "tert-butyl", "molecule": "CC(CC(C)(C)C)CS(C)(=O)=O", "product": "[CH2]C(CC(C)(C)C)CS(C)(=O)=O + [H]", "bond_dissociation_enthalpy_kcal_per_mol": 101.5}
{"substituent": "ethyl", "molecule": "CCCC(C)CS(C)(=O)=O", "product": "[CH2]C(CCC)CS(C)(=O)=O + [H]", "bond_dissociation_enthalpy_kcal_per_mol": 101.7}
{"substituent": "acetamido", "molecule": "CC(=O)NCC(C)CS(C)(=O)=O", "product": "[CH2]C(CNC(C)=O)CS(C)(=O)=O + [H]", "bond_dissociation_enthalpy_kcal_per_mol": 102.1}
{"substituent": "aminomethyl", "molecule": "CC(CCN)CS(C)(=O)=O", "product": "[CH2]C(CCN)CS(C)(=O)=O + [H]", "bond_dissociation_enthalpy_kcal_per_mol": 102.2}
{"substituent": "hydroxy", "molecule": "CC(CO)CS(C)(=O)=O", "product": "[CH2]C(CO)CS(C)(=O)=O + [H]", "bond_dissociation_enthalpy_kcal_per_mol": 102.4}
{"substituent": "bromo", "molecule": "CC(CBr)CS(C)(=O)=O", "product": "[CH2]C(CBr)CS(C)(=O)=O + [H]", "bond_dissociation_enthalpy_kcal_per_mol": 102.7}
{"substituent": "hydroxymethyl", "molecule": "CC(CCO)CS(C)(=O)=O", "product": "[CH2]C(CCO)CS(C)(=O)=O + [H]", "bond_dissociation_enthalpy_kcal_per_mol": 103.0}
{"substituent": "cyano", "molecule": "CC(CC#N)CS(C)(=O)=O", "product": "[CH2]C(CC#N)CS(C)(=O)=O + [H]", "bond_dissociation_enthalpy_kcal_per_mol": 103.4}

{"substituent": "hydroxy", "molecule": "O=[N+]([O-])COc1cccc(O)c1", "product": "[CH2][N+](=O)[O-] + [O]c1cccc(O)c1", "bond_dissociation_enthalpy_kcal_per_mol": 64.9}
{"substituent": "amino", "molecule": "Nc1cccc(OC[N+](=O)[O-])c1", "product": "Nc1cccc([O])c1 + [CH2][N+](=O)[O-]", "bond_dissociation_enthalpy_kcal_per_mol": 65.4}
{"substituent": "hydroxymethyl", "molecule": "O=[N+]([O-])COc1cccc(CO)c1", "product": "[CH2][N+](=O)[O-] + [O]c1cccc(CO)c1", "bond_dissociation_enthalpy_kcal_per_mol": 65.6}
{"substituent": "H", "molecule": "O=[N+]([O-])COc1ccccc1", "product": "[CH2][N+](=O)[O-] + [O]c1ccccc1", "bond_dissociation_enthalpy_kcal_per_mol": 65.6}
{"substituent": "isopropyl", "molecule": "CC(C)c1cccc(OC[N+](=O)[O-])c1", "product": "CC(C)c1cccc([O])c1 + [CH2][N+](=O)[O-]", "bond_dissociation_enthalpy_kcal_per_mol": 65.7}
{"substituent": "fluoro", "molecule": "O=[N+]([O-])COc1cccc(F)c1", "product": "[CH2][N+](=O)[O-] + [O]c1cccc(F)c1", "bond_dissociation_enthalpy_kcal_per_mol": 65.9}
{"substituent": "carbamoyl", "molecule": "NC(=O)c1cccc(OC[N+](=O)[O-])c1", "product": "NC(=O)c1cccc([O])c1 + [CH2][N+](=O)[O-]", "bond_dissociation_enthalpy_kcal_per_mol": 66.2}
{"substituent": "methylsulfonyl", "molecule": "CS(=O)(=O)c1cccc(OC[N+](=O)[O-])c1", "product": "CS(=O)(=O)c1cccc([O])c1 + [CH2][N+](=O)[O-]", "bond_dissociation_enthalpy_kcal_per_mol": 67.8}